Conformers, calculated (isolated molecules, atoms numbered as in the SMILES, hydrogens last, ±0.4 kJ/mol)

C[S@@](=O)C[C@@H](N)c1ccc(F)cc1

{"conformer": "1", "shape": "C1-S2-C4-C5 -97°; S2-C4-C5-N6 60°; C4-C5-N6-H20 168°; C4-C5-C7-C8 97°; hydrogen bond N6-H···O3 2.23 Å", "relative_energy_kj_per_mol": 0.0}
{"conformer": "2", "shape": "C1-S2-C4-C5 -170°; S2-C4-C5-N6 178°; C4-C5-N6-H20 179°; C4-C5-C7-C8 -80°", "relative_energy_kj_per_mol": 1.1}
{"conformer": "3", "shape": "C1-S2-C4-C5 -166°; S2-C4-C5-N6 175°; C4-C5-N6-H20 68°; C4-C5-C7-C8 -73°", "relative_energy_kj_per_mol": 5.4}
{"conformer": "4", "shape": "C1-S2-C4-C5 -87°; S2-C4-C5-N6 -68°; C4-C5-N6-H20 62°; C4-C5-C7-C8 78°; hydrogen bond N6-H···O3 2.11 Å", "relative_energy_kj_per_mol": 7.0}

C[S@@](=O)C[C@@H](N)c1ccc([N+](=O)[O-])cc1

{"conformer": "1", "shape": "C1-S2-C4-C5 -169°; S2-C4-C5-N6 79°; C4-C5-N6-H22 -173°; C4-C5-C7-C8 -85°; C9-C10-N11-O12 -180°; hydrogen bond N6-H···O3 2.12 Å", "relative_energy_kj_per_mol": 0.0}
{"conformer": "2", "shape": "C1-S2-C4-C5 -97°; S2-C4-C5-N6 60°; C4-C5-N6-H22 -76°; C4-C5-C7-C8 95°; C9-C10-N11-O12 180°; hydrogen bond N6-H···O3 2.21 Å", "relative_energy_kj_per_mol": 4.0}
{"conformer": "3", "shape": "C1-S2-C4-C5 -169°; S2-C4-C5-N6 178°; C4-C5-N6-H22 -62°; C4-C5-C7-C8 -81°; C9-C10-N11-O12 2°", "relative_energy_kj_per_mol": 4.7}
{"conformer": "4", "shape": "C1-S2-C4-C5 -165°; S2-C4-C5-N6 175°; C4-C5-N6-H22 -176°; C4-C5-C7-C8 103°; C9-C10-N11-O12 1°", "relative_energy_kj_per_mol": 9.2}
{"conformer": "5", "shape": "C1-S2-C4-C5 -89°; S2-C4-C5-N6 -67°; C4-C5-N6-H22 -177°; C4-C5-C7-C8 78°; C9-C10-N11-O12 -179°; hydrogen bond N6-H···O3 2.10 Å", "relative_energy_kj_per_mol": 10.9}

C[S@@](=O)C[C@H](N)c1ccc([N+](=O)[O-])cc1

{"conformer": "1", "shape": "C1-S2-C4-C5 -75°; S2-C4-C5-N6 -75°; C4-C5-N6-H22 178°; C4-C5-C7-C8 84°; C9-C10-N11-O12 -1°; hydrogen bond N6-H···O3 2.10 Å", "relative_energy_kj_per_mol": 0.0}
{"conformer": "2", "shape": "C1-S2-C4-C5 -174°; S2-C4-C5-N6 -68°; C4-C5-N6-H22 60°; C4-C5-C7-C8 87°; C9-C10-N11-O12 179°", "relative_energy_kj_per_mol": 0.5}
{"conformer": "3", "shape": "C1-S2-C4-C5 -166°; S2-C4-C5-N6 76°; C4-C5-N6-H22 -54°; C4-C5-C7-C8 92°; C9-C10-N11-O12 0°; hydrogen bond N6-H···O3 2.13 Å", "relative_energy_kj_per_mol": 1.5}
{"conformer": "4", "shape": "C1-S2-C4-C5 -168°; S2-C4-C5-N6 72°; C4-C5-N6-H22 -42°; C4-C5-C7-C8 106°; C9-C10-N11-O12 -2°; hydrogen bond N6-H···O3 2.11 Å", "relative_energy_kj_per_mol": 5.9}
{"conformer": "5", "shape": "C1-S2-C4-C5 -89°; S2-C4-C5-N6 -169°; C4-C5-N6-H22 64°; C4-C5-C7-C8 73°; C9-C10-N11-O12 178°", "relative_energy_kj_per_mol": 7.6}

C[S@@](=O)C[C@H](N)c1ccccc1

{"conformer": "1", "shape": "C1-S2-C4-C5 -76°; S2-C4-C5-N6 -75°; C4-C5-N6-H19 63°; C4-C5-C7-C8 -97°; hydrogen bond N6-H···O3 2.12 Å", "relative_energy_kj_per_mol": 0.0}
{"conformer": "2", "shape": "C1-S2-C4-C5 -176°; S2-C4-C5-N6 -67°; C4-C5-N6-H19 64°; C4-C5-C7-C8 82°", "relative_energy_kj_per_mol": 0.6}
{"conformer": "3", "shape": "C1-S2-C4-C5 -168°; S2-C4-C5-N6 76°; C4-C5-N6-H19 -173°; C4-C5-C7-C8 91°; hydrogen bond N6-H···O3 2.14 Å", "relative_energy_kj_per_mol": 2.0}
{"conformer": "4", "shape": "C1-S2-C4-C5 -85°; S2-C4-C5-N6 -168°; C4-C5-N6-H19 -177°; C4-C5-C7-C8 70°", "relative_energy_kj_per_mol": 7.5}
{"conformer": "5", "shape": "C1-S2-C4-C5 -85°; S2-C4-C5-N6 -161°; C4-C5-N6-H19 173°; C4-C5-C7-C8 65°", "relative_energy_kj_per_mol": 9.9}